# Computed tautomeric equilibria (gas phase, 298.15 K, machine-learned potential, ±1.6 kJ/mol)

tautomer A: tautomer B; ΔH (A to B) (kJ/mol); ΔG (A to B) (kJ/mol)
NCNC(=O)CBr: NCNC(O)=CBr; 97; 101
NCNC(=O)CBr: NCN=C(O)CBr; 55; 57
O=C1CC(C(F)F)N1: OC1=CC(C(F)F)N1; 127; 128
O=C1CC(C(F)F)N1: OC1=NC(C(F)F)C1; 63; 65
O=[N+]([O-])C1CCN(F)C1: [O-][N+](O)=C1CCN(F)C1; 49; 48
ON=Cc1ccccn1: O=NC=C1C=CC=CN1; 88; 90
ON=Cc1ccccn1: ON=C=C1C=CC=CN1; 179; 176
ON=Cc1ccccn1: O=NCc1ccccn1; 77; 74